# Computed vibrations (gas phase, harmonic)

## O=CCNCC=O, C4H7NO2

Harmonic vibrations (cm^-1): 48, 52, 119, 185, 228, 357, 398, 524, 698, 731, 767, 812, 882, 1017, 1036, 1101, 1137, 1187, 1250, 1292, 1358, 1364, 1403, 1409, 1459, 1484, 1520, 1782, 1785, 2934, 2942, 3024, 3027, 3068, 3083, 3550
Zero-point energy: 70.1 kcal/mol
Entropy at 298.15 K (vibrations below 60 cm^-1 counted as 60): 369.0 J/(mol K)
Rotational constants (GHz): 5.576, 1.383, 1.351

## CP(C)/C=C\C=C/P(C)C, C8H16P2

Harmonic vibrations (cm^-1): 16, 35, 46, 90, 137, 168, 192, 204, 208, 214, 216, 220, 243, 280, 283, 357, 449, 475, 649, 687, 691, 711, 715, 724, 725, 748, 808, 831, 836, 892, 892, 924, 926, 968, 969, 999, 1031, 1050, 1186, 1262, 1314, 1314, 1327, 1328, 1353, 1409, 1466, 1467, 1467, 1467, 1476, 1476, 1481, 1482, 1584, 1660, 3023, 3023, 3025, 3026, 3100, 3101, 3112, 3112, 3112, 3112, 3129, 3129, 3130, 3130, 3154, 3162
Zero-point energy: 136.8 kcal/mol
Entropy at 298.15 K (vibrations below 60 cm^-1 counted as 60): 493.8 J/(mol K)
Rotational constants (GHz): 2.659, 0.311, 0.298

## CP(C)O[C@H](C1CCCCC1)n1cccn1, C12H21N2OP

Harmonic vibrations (cm^-1): 45, 48, 60, 65, 78, 89, 144, 184, 186, 214, 223, 234, 243, 265, 289, 324, 331, 364, 430, 438, 484, 516, 592, 636, 689, 696, 724, 762, 785, 800, 810, 826, 831, 851, 863, 872, 900, 902, 911, 921, 931, 946, 972, 976, 998, 1057, 1058, 1074, 1088, 1103, 1111, 1130, 1140, 1176, 1212, 1224, 1252, 1292, 1295, 1300, 1313, 1319, 1327, 1329, 1339, 1372, 1379, 1386, 1388, 1391, 1409, 1422, 1438, 1454, 1462, 1467, 1479, 1481, 1487, 1491, 1493, 1498, 1511, 1554, 2998, 3001, 3016, 3019, 3023, 3025, 3026, 3032, 3054, 3074, 3076, 3080, 3084, 3099, 3118, 3123, 3128, 3135, 3250, 3262, 3280
Zero-point energy: 201.6 kcal/mol
Entropy at 298.15 K (vibrations below 60 cm^-1 counted as 60): 548.1 J/(mol K)
Rotational constants (GHz): 0.648, 0.356, 0.251

## NC(=O)N1CCC[C@H]2[C@H]3CCS[C@H](B(O)O)[C@H]3N[C@H]21, C11H20BN3O3S

Harmonic vibrations (cm^-1): 31, 47, 57, 69, 82, 114, 142, 161, 191, 221, 238, 264, 275, 309, 318, 337, 359, 368, 395, 410, 443, 480, 496, 517, 541, 551, 571, 591, 616, 633, 656, 682, 714, 763, 786, 790, 805, 836, 869, 885, 900, 918, 929, 952, 958, 980, 1027, 1036, 1055, 1057, 1065, 1082, 1091, 1098, 1122, 1126, 1140, 1153, 1170, 1182, 1195, 1200, 1208, 1234, 1238, 1273, 1289, 1312, 1316, 1326, 1332, 1351, 1356, 1369, 1375, 1382, 1394, 1403, 1408, 1414, 1427, 1441, 1455, 1468, 1490, 1494, 1495, 1498, 1512, 1634, 1745, 2983, 3011, 3025, 3035, 3038, 3039, 3043, 3051, 3052, 3071, 3089, 3091, 3096, 3099, 3114, 3519, 3602, 3695, 3721, 3842
Zero-point energy: 208.6 kcal/mol
Entropy at 298.15 K (vibrations below 60 cm^-1 counted as 60): 560.7 J/(mol K)
Rotational constants (GHz): 0.557, 0.245, 0.201

## NC(=O)N1CCC[C@H]2[C@H]3CCS[C@H](B(O)O)[C@H]3N[C@@H]21, C11H20BN3O3S

Harmonic vibrations (cm^-1): 36, 47, 77, 87, 92, 113, 132, 178, 202, 226, 237, 249, 281, 309, 325, 342, 377, 378, 409, 430, 449, 471, 484, 505, 556, 578, 587, 598, 609, 631, 667, 689, 742, 777, 781, 801, 821, 833, 861, 879, 891, 908, 935, 944, 964, 991, 1016, 1026, 1035, 1046, 1059, 1090, 1104, 1120, 1127, 1134, 1140, 1150, 1167, 1172, 1180, 1205, 1215, 1225, 1241, 1270, 1288, 1300, 1314, 1321, 1330, 1341, 1344, 1349, 1367, 1380, 1384, 1391, 1399, 1409, 1419, 1429, 1455, 1466, 1492, 1494, 1499, 1503, 1515, 1622, 1762, 2954, 2978, 2997, 3008, 3030, 3042, 3042, 3052, 3058, 3076, 3082, 3084, 3096, 3112, 3156, 3458, 3565, 3692, 3718, 3840
Zero-point energy: 208.5 kcal/mol
Entropy at 298.15 K (vibrations below 60 cm^-1 counted as 60): 554.2 J/(mol K)
Rotational constants (GHz): 0.537, 0.256, 0.184

## NC(=O)N1CCC[C@H]2[C@H]3CCS[C@@H](B(O)O)[C@H]3N[C@H]21, C11H20BN3O3S

Harmonic vibrations (cm^-1): 11, 54, 61, 76, 108, 111, 127, 161, 206, 219, 228, 277, 290, 295, 318, 344, 369, 416, 430, 444, 476, 493, 520, 541, 546, 569, 591, 634, 652, 659, 673, 702, 711, 755, 772, 786, 813, 832, 848, 873, 898, 921, 928, 954, 966, 1014, 1027, 1030, 1033, 1037, 1066, 1082, 1106, 1110, 1119, 1127, 1139, 1152, 1174, 1177, 1208, 1220, 1227, 1235, 1263, 1281, 1308, 1310, 1320, 1324, 1337, 1349, 1362, 1363, 1379, 1390, 1396, 1403, 1408, 1412, 1422, 1440, 1455, 1467, 1470, 1491, 1493, 1506, 1522, 1631, 1757, 2992, 3003, 3021, 3031, 3033, 3038, 3039, 3043, 3052, 3058, 3073, 3090, 3105, 3106, 3146, 3447, 3524, 3567, 3692, 3852
Zero-point energy: 208.9 kcal/mol
Entropy at 298.15 K (vibrations below 60 cm^-1 counted as 60): 554.0 J/(mol K)
Rotational constants (GHz): 0.527, 0.260, 0.197